Calculated reaction enthalpies from bond strengths (gas phase, 298.15 K, bond dissociation enthalpies in kJ/mol, from a machine-learned potential, ±1.6 kJ/mol)

C=CF + Cl -> C=C(F)Cl + [H][H]
Broken: C-H in C=CF 470, Cl-H in Cl 431
Formed: C-Cl in C=C(F)Cl 399, H-H in [H][H] 435
ΔH = 901 - 834 = 67 kJ/mol